Reaction energies (computed, isolated molecules, 298.15 K, machine-learned potential, ±3 kJ/mol)

reaction                                                                                  ΔH (kJ/mol)  Gibbs energy of reaction (kJ/mol)
C#Cc1cc(S)ccn1 + hydrogen ([H][H]) -> C=Cc1cc(S)ccn1                                      -185.4       -148.0
C#Cc1cc(S)ccn1 + nitric acid (O[N+](=O)[O-]) -> C#Cc1cc(S)cc([N+](=O)[O-])n1 + water (O)  -115.2       -109.4